**Conformers (calculated, isolated molecules, atoms numbered as in the SMILES, hydrogens last, from a machine-learned potential, ±0.4 kJ/mol)**

N#Cc1cnnc(N[C@@H]2Cc3ncoc3CS2)c1NO:

{"conformer": "1", "shape": "N6-C7-N8-C9 95°; C7-N8-C9-C10 69°; C7-C18-N19-O20 -179°; C18-N19-O20-H30 -98°", "delta_e_kj_per_mol": 0.0}
{"conformer": "2", "shape": "N6-C7-N8-C9 126°; C7-N8-C9-C10 -110°; C7-C18-N19-O20 -147°; C18-N19-O20-H30 -111°", "delta_e_kj_per_mol": 0.8}
{"conformer": "3", "shape": "N6-C7-N8-C9 1°; C7-N8-C9-C10 -149°; C7-C18-N19-O20 157°; C18-N19-O20-H30 113°", "delta_e_kj_per_mol": 2.5}
{"conformer": "4", "shape": "N6-C7-N8-C9 115°; C7-N8-C9-C10 -116°; C7-C18-N19-O20 141°; C18-N19-O20-H30 110°", "delta_e_kj_per_mol": 4.8}
{"conformer": "5", "shape": "N6-C7-N8-C9 120°; C7-N8-C9-C10 -114°; C7-C18-N19-O20 138°; C18-N19-O20-H30 109°", "delta_e_kj_per_mol": 5.7}

N#Cc1cnnc(NS(=O)(=O)c2nnns2)c1:

{"conformer": "1", "shape": "N6-C7-N8-S9 -143°; C7-N8-S9-O10 176°; N8-S9-C12-N13 -57°", "delta_e_kj_per_mol": 0.0}
{"conformer": "2", "shape": "N6-C7-N8-S9 3°; C7-N8-S9-O10 -170°; N8-S9-C12-N13 -46°", "delta_e_kj_per_mol": 9.9}
{"conformer": "3", "shape": "N6-C7-N8-S9 6°; C7-N8-S9-O10 -171°; N8-S9-C12-N13 -46°", "delta_e_kj_per_mol": 9.9}

N#Cc1cnnc2cc(C(F)(F)F)c(/N=N/c3ncn[nH]3)cc12:

{"conformer": "1", "shape": "C8-C9-C10-F11 2°; C9-C14-N15-N16 161°; N15-N16-C17-N18 -179°", "delta_e_kj_per_mol": 0.0}
{"conformer": "2", "shape": "C8-C9-C10-F11 123°; C9-C14-N15-N16 153°; N15-N16-C17-N18 -3°", "delta_e_kj_per_mol": 9.1}